Bonds broken and formed (calculated, gas phase, 298.15 K, bond dissociation enthalpies in kcal/mol, from a machine-learned potential, ±0.4 kcal/mol):

Brc1nnon1 + hydrogen, [H][H] → hydrogen bromide, Br + c1nnon1; broken Br-C in Brc1nnon1 85.9, H-H in hydrogen, [H][H] 104.1; formed Br-H in hydrogen bromide, Br 87.2, C-H in c1nnon1 123.1; ΔH 190.0 - 210.3 = -20.3 kcal/mol